## Computed bond strengths (gas phase, 298.15 K, from a machine-learned potential, ±2 kJ/mol)

### CC(=O)Nc1ccc(F)c(Br)c1

bond,radicals formed,bond dissociation enthalpy (kJ/mol)
C-C,[CH3] + O=[C]Nc1ccc(F)c(Br)c1,369.9
C-N,C[C]=O + [NH]c1ccc(F)c(Br)c1,346.0
C-N,CC([NH])=O + Fc1cc[c]cc1Br,458.9
C-F,CC(=O)Nc1cc[c]c(Br)c1 + [F],524.8
C-Br,CC(=O)Nc1c[c]c(F)cc1 + [Br],343.1
C-H,[CH2]C(=O)Nc1ccc(F)c(Br)c1 + [H],410.0
N-H,CC(=O)[N]c1ccc(F)c(Br)c1 + [H],402.4
C-H,CC(=O)Nc1[c]cc(F)c(Br)c1 + [H],476.6
C-H,CC(=O)Nc1c[c]c(F)c(Br)c1 + [H],480.8
C-H,CC(=O)Nc1[c]c(Br)c(F)cc1 + [H],478.3

### C=Cc1cccc(C(=O)NCNC(C)=O)c1

bond,radicals formed,bond dissociation enthalpy (kJ/mol)
C-C,[CH]=C + CC(=O)NCNC(=O)c1c[c]ccc1,485.5
C-C,C=Cc1c[c]ccc1 + CC(=O)NCN[C]=O,428.4
C-N,C=Cc1cccc([C]=O)c1 + CC(=O)NC[NH],414.7
C-N,C=Cc1cccc(C([NH])=O)c1 + [CH2]NC(C)=O,388.0
C-N,[CH2]NC(=O)c1cccc(C=C)c1 + CC([NH])=O,390.8
C-N,C=Cc1cccc(C(=O)NC[NH])c1 + C[C]=O,414.6
C-C,C=Cc1cccc(C(=O)NCN[C]=O)c1 + [CH3],374.8
C-H,[CH]=Cc1cccc(C(=O)NCNC(C)=O)c1 + [H],464.2
C-H,C=[C]c1cccc(C(=O)NCNC(C)=O)c1 + [H],432.6
C-H,C=Cc1[c]ccc(C(=O)NCNC(C)=O)c1 + [H],469.9
C-H,C=Cc1c[c]cc(C(=O)NCNC(C)=O)c1 + [H],471.8
C-H,C=Cc1cc[c]c(C(=O)NCNC(C)=O)c1 + [H],466.8
N-H,C=Cc1cccc(C(=O)[N]CNC(C)=O)c1 + [H],453.7
C-H,C=Cc1cccc(C(=O)N[CH]NC(C)=O)c1 + [H],380.2
N-H,C=Cc1cccc(C(=O)NC[N]C(C)=O)c1 + [H],460.4
C-H,[CH2]C(=O)NCNC(=O)c1cccc(C=C)c1 + [H],411.2
C-H,C=Cc1[c]c(C(=O)NCNC(C)=O)ccc1 + [H],463.4